# Enthalpies of isomers (computed, isolated molecules, 298.15 K)

## C9H16N2O2 (±0.01 eV)

isomer	enthalpy above the lowest of these (eV)
C=C(CO/C=C/N(C)C)NC(C)=O	0.011
C=C(CO/C=C\N(C)C)NC(C)=O	0.000

## C12H20NO4PS (±0.04 eV)

isomer	enthalpy above the lowest of these (eV)
CP(C)CCS(=O)(=O)[C@H]1C[C@@H](CCO)c2cnoc21	0.110
CP(C)N(C#CCCS(C)(=O)=O)C(=O)[C@H]1CCCO1	0.000

## C7H10ClNO2 (±0.009 eV)

isomer	enthalpy above the lowest of these (eV)
O=[N+]([O-])[C@H]1CCC=C[C@H]1CCl	0.083
O=[N+]([O-])[C@H]1CCC=C[C@@H]1CCl	0.000

## C14H17F3N4O2S (±0.04 eV)

isomer	enthalpy above the lowest of these (eV)
FC(F)(F)O[C@H]1CCOC[C@@H]1/N=N/c1ncc2c(n1)CCSCC2	0.090
CC(C)C[C@](C)(CC#N)[C@H]1O[C@H](OC(F)(F)F)c2nncnc2S1	0.000